# Enthalpies of isomers (computed, gas phase, 298.15 K)

## C3H4N4O3 (±0.8 kJ/mol)

isomer,ΔH relative to the lowest isomer listed (kJ/mol)
O/N=C/COc1nnon1,1.4
O/N=C\COc1nnon1,0.0

## C14H16Cl2N4O2S (±1.4 kJ/mol)

isomer,ΔH relative to the lowest isomer listed (kJ/mol)
C=CC#Cn1ncnc1[C@H](O)[C@@]1(Cl)C[C@H](S)C[C@@H](/C=N\O)[C@@H]1Cl,12.6
C=CC#Cn1ncnc1[C@H](O)[C@]1(Cl)C[C@H](S)C[C@@H](/C=N\O)[C@@H]1Cl,9.6
C=CC#Cn1ncnc1[C@H](O)[C@]1(Cl)C[C@H](S)C[C@H](/C=N\O)[C@H]1Cl,7.0
C=CC#Cn1ncnc1[C@H](O)[C@]1(Cl)C[C@H](S)C[C@H](/C=N/O)[C@@H]1Cl,0.0

## C12H19N7O4 (±1.4 kJ/mol)

isomer,ΔH relative to the lowest isomer listed (kJ/mol)
CN(CC(=O)N[C@H]1CO[C@@H]2OC[C@@H]3CNCN[C@]321)c1nnon1,14.6
CN(CC(=O)N[C@H]1CO[C@H]2OC[C@@H]3CNCN[C@@]321)c1nnon1,0.0

## C6H13NO2 (±1.7 kJ/mol)

isomer,ΔH relative to the lowest isomer listed (kJ/mol)
COC[C@H](C=O)N(C)C,214.1
CN(C)[C@H](C=O)CCO,165.2
CN(C)C[C@H](C=O)CO,157.6
COCC[C@H](N)CC=O,153.1
CN(C)C[C@H](O)CC=O,146.8
CC(C)C[C@H](N)C(=O)O,0.0